Vibrations of C=C/C=C/C, C5H8 (computed, gas phase, harmonic)

Vibrational wavenumbers, cm⁻¹: 130, 195, 207, 255, 449, 482, 640, 833, 910, 916, 973, 991, 1033, 1064, 1107, 1211, 1298, 1318, 1333, 1417, 1457, 1488, 1501, 1655, 1713, 3033, 3093, 3120, 3139, 3144, 3148, 3156, 3244
Zero-point energy: 3.078 eV
Entropy at 298.15 K (vibrations below 60 cm^-1 counted as 60): 316.9 J/(mol K)
Rotational constants (GHz): 28.678, 2.174, 2.046